Geometry and vibrations, computed (gas phase, Å, at the energy minimum):

O=C[C@@H](/C=C\[N+](=O)[O-])C(F)(F)F, C5H4F3NO3:

16
O=C[C@@H](/C=C\[N+](=O)[O-])C(F)(F)F
C -0.4980 0.2163 0.3879
C 1.0075 -0.6640 -1.4556
C 0.4693 0.6167 1.5093
H -0.7221 1.1352 -0.1543
F -1.6290 -1.3479 1.7510
O 1.6062 0.2389 1.5662
F -2.3528 0.6826 1.7540
H 1.4033 -1.4677 -2.0521
F -2.6866 -0.5813 0.0396
O 2.4960 0.5603 -2.6507
O 1.2305 1.6288 -1.2475
C -1.8038 -0.2627 0.9877
H 0.0427 1.2988 2.2594
H -0.2604 -1.8396 -0.3748
N 1.6190 0.6073 -1.8014
C 0.0782 -0.8219 -0.5187

Frequencies (harmonic, cm-1): 22, 53, 64, 87, 129, 179, 196, 230, 330, 366, 386, 405, 531, 567, 595, 627, 678, 750, 770, 831, 845, 935, 955, 979, 1015, 1109, 1155, 1225, 1257, 1287, 1289, 1350, 1383, 1407, 1427, 1593, 1715, 1793, 2992, 3094, 3188, 3260
Zero-point energy: 61.5 kcal/mol
Entropy at 298.15 K (vibrations below 60 cm^-1 counted as 60): 447.4 J/(mol K)
Rotational constants (GHz): 1.776, 0.555, 0.506

CSc1cc2nc(C)cc([C@@H](N)B(O)O)c2nn1, C10H13BN4O2S:

31
CSc1cc2nc(C)cc([C@@H](N)B(O)O)c2nn1
H 1.1345 -2.5385 -2.7456
O 1.3497 -1.7874 -2.1884
H 1.1241 4.7006 -0.7467
C 1.3725 0.2103 -0.0042
H 2.0195 -3.5574 0.3270
N 2.0649 -1.6911 1.4722
C -0.0510 0.2101 0.1287
S -4.4396 -0.0148 0.5140
C -2.6988 0.1118 0.3565
H -4.1407 -2.1165 1.6490
C 1.1624 2.6021 -0.4000
H -4.2663 -2.3320 -0.1078
B 1.6973 -2.1771 -0.9331
H 2.5939 4.1223 0.0654
N -0.1417 2.6219 -0.2727
H 3.0253 1.4894 -0.3972
C -2.1386 1.3563 0.1118
C 1.8517 3.8968 -0.7006
H 2.3772 3.8307 -1.6536
H 3.1893 -0.8576 -0.0650
H -2.7415 2.2480 0.0107
C -0.7556 1.4253 -0.0127
N -0.6650 -0.9653 0.3694
C -4.6474 -1.7858 0.7487
H -5.7202 -1.9367 0.8436
N -1.9704 -1.0200 0.4810
O 1.7572 -3.4894 -0.5995
H 1.0886 -1.8068 1.7198
C 2.1355 -1.0776 0.1336
H 2.4811 -1.0857 2.1674
C 1.9523 1.4143 -0.2714

Frequencies (harmonic, cm-1): 35, 50, 57, 71, 81, 95, 119, 130, 176, 184, 192, 238, 253, 263, 287, 313, 339, 349, 404, 418, 434, 463, 476, 521, 550, 583, 598, 640, 652, 661, 701, 720, 727, 742, 780, 810, 834, 894, 913, 915, 968, 978, 984, 993, 1023, 1028, 1058, 1067, 1088, 1098, 1128, 1139, 1150, 1206, 1246, 1258, 1342, 1349, 1363, 1378, 1403, 1415, 1416, 1454, 1456, 1465, 1477, 1483, 1492, 1496, 1595, 1612, 1654, 1657, 3030, 3043, 3064, 3108, 3161, 3161, 3170, 3174, 3200, 3487, 3575, 3758, 3857
Zero-point energy: 149.2 kcal/mol
Entropy at 298.15 K (vibrations below 60 cm^-1 counted as 60): 566.7 J/(mol K)
Rotational constants (GHz): 0.465, 0.296, 0.201

COC/C=C(\C)[C@@H]1CO1, C7H12O2:

21
COC/C=C(\C)[C@@H]1CO1
H -0.6603 1.6342 -1.2891
H -0.7303 -1.5282 0.7948
H 1.4487 0.8953 3.4291
C -0.7770 -0.7047 0.0917
H -2.0083 -1.6457 -1.3664
H -0.7806 1.5390 2.4875
H 0.3775 2.3482 -0.0550
C -0.5522 1.8012 -0.2221
C 1.1204 -1.2805 -2.1208
C -1.0766 -1.0830 -1.3252
H -1.3669 2.4504 0.1039
O -0.0919 -1.9517 -1.8632
H 0.9758 -0.4804 -2.8549
C -0.2458 0.7230 2.0091
C -0.5471 0.5241 0.5654
H 1.8125 -2.0136 -2.5246
H 1.7860 -0.1074 1.9188
H 1.5446 -0.8470 -1.2113
C 1.0600 0.3602 2.5724
H -1.1854 -0.2052 -1.9691
O -0.1033 -0.4284 2.8291

Frequencies (harmonic, cm-1): 27, 72, 77, 122, 133, 197, 214, 286, 306, 391, 417, 500, 544, 586, 771, 866, 891, 924, 951, 973, 1014, 1029, 1072, 1094, 1120, 1158, 1159, 1177, 1185, 1210, 1239, 1285, 1313, 1350, 1398, 1420, 1445, 1475, 1491, 1492, 1497, 1511, 1518, 1525, 1730, 2991, 3022, 3033, 3052, 3087, 3093, 3108, 3114, 3140, 3151, 3167, 3208
Zero-point energy: 113.4 kcal/mol
Entropy at 298.15 K (vibrations below 60 cm^-1 counted as 60): 421.8 J/(mol K)
Rotational constants (GHz): 2.642, 0.906, 0.827

CS(=O)(=O)COCOCC1CC1, C7H14O4S:

26
CS(=O)(=O)COCOCC1CC1
H 1.7680 -2.5416 -0.4253
H -3.1084 -0.5165 2.5238
C -0.1522 1.7144 -0.3675
H -3.1597 1.0577 1.6583
H -0.1081 -1.2512 -1.4629
H -3.2788 1.0058 3.4423
H 0.6130 0.0374 1.2876
C 1.1134 0.5053 -1.9640
O -0.7872 2.1007 2.7342
H -0.7908 -1.0546 1.1912
H 2.3686 -1.5224 -3.2909
S -1.1009 0.7001 2.7312
O -0.6551 -0.1463 3.7993
H 0.0038 2.4308 0.4355
H 1.1999 -2.8480 -2.8596
C -2.8497 0.5378 2.5597
O 1.1009 1.2902 -0.7720
C 1.6842 -1.9314 -2.5619
H 2.9214 -1.2040 -0.8662
H 0.3686 0.9002 -2.6621
H -0.7171 2.1519 -1.1921
H 2.1023 0.6578 -2.3966
C -0.4750 -0.0127 1.2099
C 2.0191 -1.7455 -1.1092
O -0.9784 0.6440 0.0834
C 0.8982 -0.9600 -1.7259

Frequencies (harmonic, cm-1): 32, 34, 53, 71, 109, 129, 179, 187, 245, 248, 303, 323, 348, 417, 449, 460, 480, 527, 624, 702, 780, 796, 819, 849, 920, 923, 935, 953, 971, 992, 1008, 1023, 1052, 1079, 1091, 1144, 1160, 1172, 1192, 1204, 1222, 1231, 1275, 1321, 1332, 1351, 1353, 1377, 1379, 1435, 1442, 1458, 1466, 1471, 1477, 1494, 1520, 1528, 3018, 3052, 3058, 3065, 3090, 3129, 3138, 3145, 3149, 3172, 3181, 3186, 3231, 3244
Zero-point energy: 135.8 kcal/mol
Entropy at 298.15 K (vibrations below 60 cm^-1 counted as 60): 485.0 J/(mol K)
Rotational constants (GHz): 1.665, 0.401, 0.368

CN(Cc1ccc([N+](=O)[O-])cc1)N=O, C8H9N3O3:

23
CN(Cc1ccc([N+](=O)[O-])cc1)N=O
H 3.0155 0.0843 0.2780
H -2.4534 -1.8734 -1.5230
O -2.6499 -3.0321 2.1555
C -1.1260 -0.9099 1.4506
C -0.3748 0.1722 1.0183
H 0.0082 2.6516 -0.4248
H 2.2887 0.0185 -1.3481
C -1.8700 -1.2884 -0.8302
C 2.7492 0.6627 -0.6052
H 3.6571 1.1113 -1.0022
N 1.7970 1.6985 -0.2579
H 0.2085 0.7400 1.7310
O 3.2192 2.4883 1.1352
C -1.8608 -1.6214 0.5132
H -1.0999 0.0732 -2.2912
N 2.0926 2.6005 0.6701
C 0.4514 1.7227 -0.7822
N -2.6519 -2.7754 0.9612
C -0.3628 0.5348 -0.3295
O -3.2614 -3.4070 0.1109
C -1.1104 -0.2009 -1.2447
H -1.1514 -1.2072 2.4869
H 0.4853 1.7568 -1.8719

Frequencies (harmonic, cm-1): 22, 34, 54, 59, 106, 128, 184, 251, 291, 302, 344, 383, 400, 417, 432, 494, 529, 636, 654, 695, 736, 774, 814, 855, 864, 873, 877, 971, 991, 1003, 1034, 1065, 1122, 1133, 1134, 1192, 1198, 1229, 1315, 1343, 1351, 1366, 1384, 1388, 1445, 1456, 1473, 1480, 1509, 1517, 1536, 1589, 1652, 1658, 3052, 3054, 3111, 3127, 3162, 3185, 3188, 3236, 3236
Zero-point energy: 108.8 kcal/mol
Entropy at 298.15 K (vibrations below 60 cm^-1 counted as 60): 478.2 J/(mol K)
Rotational constants (GHz): 1.930, 0.303, 0.280